**Electron affinities of radicals, calculated (isolated molecules, 298.15 K, ±0.5 kcal/mol)**

radical: anion | electron affinity (kcal/mol)
[CH2]C(=O)c1cccnc1: [CH2-]C(=O)c1cccnc1 | 52.4
N#Cc1ccc(C2C3C(CC[O])C23)cc1: N#Cc1ccc(C2C3C(CC[O-])C23)cc1 | 54.9